Proton affinities, calculated (gas phase, 298.15 K, ±0.4 kcal/mol)

Nc1c[nH]c(Cl)n1:

ion formed,atom,proton affinity (kcal/mol)
Nc1c[nH]c(Cl)[nH+]1,N,222.1
[NH3+]c1c[nH]c(Cl)n1,N,209.6

Nc1c[nH]c(S)n1:

ion formed,atom,proton affinity (kcal/mol)
Nc1c[nH]c(S)[nH+]1,N,227.2
[NH3+]c1c[nH]c(S)n1,N,212.6
Nc1c[nH]c([SH2+])n1,S,185.4

Nc1c[nH]c([N+](=O)[O-])n1:

ion formed,atom,proton affinity (kcal/mol)
Nc1c[nH]c([N+](=O)[O-])[nH+]1,N,211.2
[NH3+]c1c[nH]c([N+](=O)[O-])n1,N,200.4

Nc1c[nH]cn1:

ion formed,atom,proton affinity (kcal/mol)
Nc1c[nH]c[nH+]1,N,227.8
[NH3+]c1c[nH]cn1,N,213.5

Nc1nc(C(F)(F)F)c[nH]1:

ion formed,atom,proton affinity (kcal/mol)
Nc1[nH]cc(C(F)(F)F)[nH+]1,N,220.2
[NH3+]c1nc(C(F)(F)F)c[nH]1,N,192.2

Nc1nc(C=O)c[nH]1:

ion formed,atom,proton affinity (kcal/mol)
Nc1[nH]cc(C=O)[nH+]1,N,226.2
Nc1nc(C=[OH+])c[nH]1,O,216.1
[NH3+]c1nc(C=O)c[nH]1,N,193.5

Nc1nc(Cc2ccccc2)c[nH]1:

ion formed,atom,proton affinity (kcal/mol)
Nc1[nH]cc(Cc2ccccc2)[nH+]1,N,236.4
[NH3+]c1nc(Cc2ccccc2)c[nH]1,N,203.7

Nc1nc(F)c[nH]1:

ion formed,atom,proton affinity (kcal/mol)
Nc1[nH]cc(F)[nH+]1,N,220.9
[NH3+]c1nc(F)c[nH]1,N,195.4

Nc1nc(S)c[nH]1:

ion formed,atom,proton affinity (kcal/mol)
Nc1[nH]cc(S)[nH+]1,N,229.5
[NH3+]c1nc(S)c[nH]1,N,198.2
Nc1nc([SH2+])c[nH]1,S,197.2

Nc1ncc[nH]1:

ion formed,atom,proton affinity (kcal/mol)
Nc1[nH]cc[nH+]1,N,231.2
[NH3+]c1ncc[nH]1,N,200.9

O=C(O)c1c[nH]c(-c2ccccc2)n1:

ion formed,atom,proton affinity (kcal/mol)
O=C(O)c1c[nH]c(-c2ccccc2)[nH+]1,N,227.7
OC(=[OH+])c1c[nH]c(-c2ccccc2)n1,O,211.3
O=C([OH2+])c1c[nH]c(-c2ccccc2)n1,O,191.3

O=C(O)c1c[nH]c(F)n1:

ion formed,atom,proton affinity (kcal/mol)
O=C(O)c1c[nH]c(F)[nH+]1,N,211.4
OC(=[OH+])c1c[nH]c(F)n1,O,203.4
O=C([OH2+])c1c[nH]c(F)n1,O,182.9